# Enthalpies of isomers (computed, isolated molecules, 298.15 K, ±0.011 eV)

## C11H19F3N2O2S2Si

{"isomer": "C[Si](C)(C)[C@@H]1CSC[C@H]2CN(C(N)=O)S[C@@]21OC(F)(F)F", "relative_enthalpy_ev": 0.000}
{"isomer": "C[Si](C)(C)[C@@H]1CSC[C@@H]2CN(C(N)=O)S[C@@]21OC(F)(F)F", "relative_enthalpy_ev": 0.068}
{"isomer": "C[Si](C)(C)[C@@H]1CSC[C@@H]2CN(C(N)=O)S[C@]21OC(F)(F)F", "relative_enthalpy_ev": 0.080}
{"isomer": "C[Si](C)(C)[C@@H]1CSC[C@H]2CN(C(N)=O)S[C@]21OC(F)(F)F", "relative_enthalpy_ev": 0.103}

## C6H13N3O2S

{"isomer": "N[C@@]1(CO)CCN[C@]1(S)/C=N/O", "relative_enthalpy_ev": 0.000}
{"isomer": "N[C@@]1(CO)CCN[C@]1(S)/C=N\\O", "relative_enthalpy_ev": 0.020}
{"isomer": "N[C@@]1(CO)CCN[C@@]1(S)/C=N/O", "relative_enthalpy_ev": 0.030}
{"isomer": "N[C@@]1(CO)CCN[C@@]1(S)/C=N\\O", "relative_enthalpy_ev": 0.093}